## Bond dissociation enthalpy by substituent, computed (isolated molecules, 298.15 K, ±0.5 kcal/mol)

substituent: molecule | product | bond dissociation enthalpy (kcal/mol)
2-furyl: C=CCOC(=N)Cc1ccco1 | C=CCO[C]=N + [CH2]c1ccco1 | 79.1
isopropyl: C=CCOC(=N)CC(C)C | C=CCO[C]=N + [CH2]C(C)C | 94.9
trifluoromethyl: C=CCOC(=N)CC(F)(F)F | C=CCO[C]=N + [CH2]C(F)(F)F | 94.2
bromo: C=CCOC(=N)CBr | C=CCO[C]=N + [CH2]Br | 92.3
H: C=CCOC(C)=N | C=CCO[C]=N + [CH3] | 95.1
trifluoromethoxy: C=CCOC(=N)COC(F)(F)F | C=CCO[C]=N + [CH2]OC(F)(F)F | 93.3
4-aminophenyl: C=CCOC(=N)Cc1ccc(N)cc1 | C=CCO[C]=N + [CH2]c1ccc(N)cc1 | 82.4